Geometry and vibrations (computed, gas phase, Å, at the energy minimum):

**C=C/C=C(/CC#N)C(=O)C(=O)OC, C9H9NO3**

Harmonic vibrations (cm^-1): 22, 46, 65, 92, 104, 126, 146, 171, 188, 226, 246, 266, 314, 353, 366, 394, 404, 436, 615, 652, 706, 745, 789, 839, 914, 921, 957, 980, 987, 1006, 1024, 1051, 1162, 1183, 1216, 1235, 1240, 1328, 1336, 1351, 1416, 1457, 1470, 1479, 1497, 1504, 1635, 1686, 1715, 1804, 2302, 3066, 3069, 3102, 3146, 3151, 3154, 3191, 3207, 3251
Zero-point energy: 433.7 kJ/mol
Entropy at 298.15 K (vibrations below 60 cm^-1 counted as 60): 494.5 J/(mol K)
Rotational constants (GHz): 1.133, 0.545, 0.416

22
C9H9NO3
H -1.05 0.87 1.91
C 0.73 0.24 1.07
H 1.82 -0.96 2.48
H 2.32 0.71 2.43
C 1.61 -0.12 -0.07
N -0.11 0.58 4.43
C 1.44 0.06 2.39
C 0.59 0.35 3.54
H -3.10 1.38 0.86
H -0.76 -2.65 -2.70
C -2.61 1.35 -0.10
O 1.27 0.43 -2.39
H -0.85 1.01 -1.18
C -0.20 -1.73 -2.83
O 2.80 -0.32 0.09
C -0.54 0.69 0.97
C -1.32 1.01 -0.21
H -0.85 -0.93 -3.17
H -3.19 1.60 -0.97
C 1.05 -0.31 -1.47
O 0.33 -1.43 -1.53
H 0.61 -1.87 -3.54

**C=C/C=C(\CC#N)C(=O)C(=O)OC, C9H9NO3**

Harmonic vibrations (cm^-1): 28, 31, 47, 87, 101, 144, 150, 162, 171, 227, 256, 294, 334, 352, 371, 393, 411, 465, 560, 668, 714, 763, 800, 844, 899, 936, 952, 962, 976, 999, 1016, 1048, 1169, 1184, 1219, 1232, 1268, 1326, 1335, 1352, 1410, 1463, 1476, 1480, 1498, 1506, 1636, 1681, 1721, 1785, 2299, 3066, 3071, 3121, 3152, 3155, 3176, 3188, 3192, 3252
Zero-point energy: 434.1 kJ/mol
Entropy at 298.15 K (vibrations below 60 cm^-1 counted as 60): 494.7 J/(mol K)
Rotational constants (GHz): 1.099, 0.504, 0.396

22
C9H9NO3
C -1.63 -0.67 2.97
C -0.85 0.22 2.34
H -0.36 -2.97 -2.55
O 0.76 -1.23 -2.45
C 0.84 2.21 0.81
C -0.56 0.11 0.92
H -1.85 -0.58 4.02
H -1.01 -0.73 0.41
H -0.42 1.04 2.90
H 0.08 2.85 1.28
O 1.15 1.50 -1.88
H 1.11 -2.87 -3.55
C 0.47 0.76 -1.21
C 1.85 1.89 1.82
C -0.17 -0.45 -1.91
H -2.07 -1.50 2.43
N 2.63 1.62 2.62
C 0.24 -2.34 -3.20
H 1.31 2.78 0.01
O -1.36 -0.63 -1.98
H -0.36 -1.98 -4.02
C 0.20 0.98 0.22

**COc1c(/C=C\c2ccnnc2)cc(P(C)C)c2ccccc12, C19H19N2OP**

Harmonic vibrations (cm^-1): 22, 23, 47, 56, 63, 75, 100, 108, 127, 159, 171, 184, 197, 203, 220, 237, 262, 263, 282, 287, 318, 362, 379, 386, 428, 447, 457, 474, 503, 506, 565, 594, 622, 628, 674, 679, 689, 717, 727, 737, 762, 774, 779, 793, 814, 832, 851, 880, 887, 893, 913, 930, 944, 955, 959, 972, 980, 994, 997, 1003, 1011, 1035, 1054, 1068, 1117, 1123, 1164, 1170, 1182, 1187, 1193, 1222, 1236, 1258, 1280, 1288, 1311, 1314, 1330, 1357, 1379, 1394, 1406, 1434, 1442, 1466, 1469, 1478, 1478, 1483, 1484, 1492, 1500, 1513, 1539, 1581, 1610, 1622, 1631, 1660, 1676, 3017, 3025, 3027, 3086, 3113, 3114, 3128, 3130, 3149, 3155, 3174, 3175, 3179, 3185, 3189, 3202, 3203, 3206, 3212
Zero-point energy: 880.4 kJ/mol
Entropy at 298.15 K (vibrations below 60 cm^-1 counted as 60): 637.1 J/(mol K)
Rotational constants (GHz): 0.346, 0.199, 0.143

42
C19H19N2OP
H 1.50 3.74 1.69
C 0.50 2.53 -2.52
C 0.56 -1.99 1.27
H -3.00 -0.99 -3.13
C 0.93 2.17 -1.25
C -1.30 -0.74 0.23
H -1.21 1.37 0.49
C -0.66 -1.99 0.54
O 2.29 -0.76 2.39
C -2.19 -1.06 -2.40
H 0.63 1.86 -3.36
C 0.73 3.09 -0.23
H 3.51 -1.35 0.81
C 0.13 4.29 -0.61
C 1.13 2.87 1.17
C 3.44 -0.56 1.57
H -3.51 1.46 0.07
H -1.02 -5.36 0.18
H 3.40 0.41 1.08
C -1.21 -3.24 0.16
C -0.57 -4.42 0.47
H 1.41 1.22 -1.07
H 1.50 1.70 2.85
N -0.28 4.58 -1.85
H -1.76 -2.06 -2.46
C 0.64 -4.41 1.18
H 1.13 -5.34 1.42
C -3.23 1.03 -0.89
H -2.16 -3.26 -0.36
H -4.08 1.13 -1.57
H 4.30 -0.60 2.22
N -0.10 3.68 -2.82
H -0.05 5.07 0.12
P -2.87 -0.76 -0.72
C 1.19 -3.21 1.58
C 1.12 -0.75 1.68
C -0.73 0.42 0.68
H -1.42 -0.33 -2.65
H 2.11 -3.19 2.14
H -2.39 1.60 -1.31
C 0.50 0.44 1.39
C 1.08 1.71 1.85

**CCN1CCN(CC)CC1, C8H18N2**

Harmonic vibrations (cm^-1): 58, 95, 101, 176, 201, 241, 262, 271, 298, 365, 365, 438, 445, 480, 520, 609, 793, 794, 814, 828, 872, 946, 959, 978, 1054, 1068, 1083, 1093, 1110, 1119, 1147, 1166, 1182, 1198, 1212, 1226, 1262, 1293, 1303, 1324, 1348, 1350, 1371, 1383, 1398, 1400, 1418, 1420, 1437, 1442, 1486, 1490, 1496, 1499, 1501, 1501, 1505, 1509, 1521, 1521, 2920, 2921, 2922, 2927, 2933, 2938, 3046, 3046, 3061, 3062, 3073, 3074, 3097, 3098, 3122, 3122, 3129, 3129
Zero-point energy: 684.1 kJ/mol
Entropy at 298.15 K (vibrations below 60 cm^-1 counted as 60): 422.4 J/(mol K)
Rotational constants (GHz): 3.760, 0.652, 0.585

28
C8H18N2
H -3.32 -0.49 -0.24
H 3.50 -1.86 -0.63
H -2.99 1.31 2.21
C 3.47 -1.00 -1.29
C -3.47 1.00 1.28
H -0.88 1.33 1.80
H 4.49 -0.70 -1.53
N -1.42 0.21 0.13
H 0.77 1.80 0.08
C -0.49 0.50 1.22
C 0.50 -0.50 -1.22
H -2.68 -1.01 1.32
C -2.74 -0.15 0.62
H 2.99 -1.30 -2.22
H -4.49 0.71 1.52
N 1.42 -0.21 -0.13
H 2.67 1.01 -1.31
H 3.32 0.49 0.24
H 0.88 -1.34 -1.80
H -1.55 -1.08 -1.50
C 2.74 0.15 -0.62
H -0.77 -1.80 -0.07
H -0.39 -0.37 1.89
H 0.39 0.36 -1.89
C -0.87 -0.88 -0.67
H 1.55 1.07 1.50
C 0.87 0.87 0.67
H -3.50 1.86 0.61

**O=C(O)CC[C@@H](O)[C@@H](O)OC(F)(F)F, C6H9F3O5**

Harmonic vibrations (cm^-1): 27, 36, 59, 68, 78, 161, 172, 207, 226, 237, 334, 348, 389, 404, 440, 475, 491, 498, 504, 560, 587, 631, 640, 671, 685, 700, 808, 874, 936, 941, 963, 1058, 1090, 1121, 1138, 1157, 1187, 1201, 1206, 1260, 1272, 1290, 1309, 1314, 1335, 1374, 1398, 1412, 1435, 1441, 1464, 1469, 1484, 1791, 3028, 3060, 3065, 3074, 3106, 3123, 3735, 3766, 3829
Zero-point energy: 443.5 kJ/mol
Entropy at 298.15 K (vibrations below 60 cm^-1 counted as 60): 495.5 J/(mol K)
Rotational constants (GHz): 1.102, 0.399, 0.362

23
C6H9F3O5
O -2.31 0.17 -0.61
O -2.24 2.06 -1.78
H -3.09 2.16 -1.34
H 1.47 -1.80 -0.31
H 2.57 0.16 0.31
H -0.20 0.44 0.88
C -0.38 0.64 -1.99
C 1.04 -0.79 -0.40
O -0.77 -1.54 1.01
O 1.14 -0.72 1.94
H -0.55 -1.49 -1.65
H 0.90 -0.99 -2.49
H -0.50 0.77 -3.06
H 0.30 1.44 -1.67
C 0.21 -0.58 0.86
C 0.90 0.03 3.03
C -1.72 0.89 -1.37
O 2.05 0.19 -0.49
F 1.08 1.33 2.78
F -0.33 -0.11 3.50
H -1.56 -1.18 0.57
C 0.22 -0.73 -1.68
F 1.76 -0.33 3.96